Effects of one substituent, calculated (isolated molecules, 298.15 K, ±0.6 kcal/mol)

**Bond dissociation enthalpy**

substituent: molecule, product, bond dissociation enthalpy (kcal/mol)
chloro: CN(C)c1cccc2cc(Cl)[nH]c12, CN(C)c1[c]ccc2cc(Cl)[nH]c12 + [H], 111.8
aminomethyl: CN(C)c1cccc2cc(CN)[nH]c12, CN(C)c1[c]ccc2cc(CN)[nH]c12 + [H], 112.6
cyclopropyl: CN(C)c1cccc2cc(C3CC3)[nH]c12, CN(C)c1[c]ccc2cc(C3CC3)[nH]c12 + [H], 112.7
methylthio: CSc1cc2cccc(N(C)C)c2[nH]1, CSc1cc2cc[c]c(N(C)C)c2[nH]1 + [H], 112.7
ethyl: CCc1cc2cccc(N(C)C)c2[nH]1, CCc1cc2cc[c]c(N(C)C)c2[nH]1 + [H], 112.7
acetyl: CC(=O)c1cc2cccc(N(C)C)c2[nH]1, CC(=O)c1cc2cc[c]c(N(C)C)c2[nH]1 + [H], 112.7
tert-butyl: CN(C)c1cccc2cc(C(C)(C)C)[nH]c12, CN(C)c1[c]ccc2cc(C(C)(C)C)[nH]c12 + [H], 112.7
isopropyl: CC(C)c1cc2cccc(N(C)C)c2[nH]1, CC(C)c1cc2cc[c]c(N(C)C)c2[nH]1 + [H], 112.7
mercapto: CN(C)c1cccc2cc(S)[nH]c12, CN(C)c1[c]ccc2cc(S)[nH]c12 + [H], 112.7
methyl: Cc1cc2cccc(N(C)C)c2[nH]1, Cc1cc2cc[c]c(N(C)C)c2[nH]1 + [H], 112.7
hydroxymethyl: CN(C)c1cccc2cc(CO)[nH]c12, CN(C)c1[c]ccc2cc(CO)[nH]c12 + [H], 112.7
vinyl: C=Cc1cc2cccc(N(C)C)c2[nH]1, C=Cc1cc2cc[c]c(N(C)C)c2[nH]1 + [H], 112.7
methoxycarbonyl: COC(=O)c1cc2cccc(N(C)C)c2[nH]1, COC(=O)c1cc2cc[c]c(N(C)C)c2[nH]1 + [H], 112.7
dimethylamino: CN(C)c1cc2cccc(N(C)C)c2[nH]1, CN(C)c1cc2cc[c]c(N(C)C)c2[nH]1 + [H], 112.8
H: CN(C)c1cccc2cc[nH]c12, CN(C)c1[c]ccc2cc[nH]c12 + [H], 112.8
phenyl: CN(C)c1cccc2cc(-c3ccccc3)[nH]c12, CN(C)c1[c]ccc2cc(-c3ccccc3)[nH]c12 + [H], 112.8
carboxy: CN(C)c1cccc2cc(C(=O)O)[nH]c12, CN(C)c1[c]ccc2cc(C(=O)O)[nH]c12 + [H], 112.8
formyl: CN(C)c1cccc2cc(C=O)[nH]c12, CN(C)c1[c]ccc2cc(C=O)[nH]c12 + [H], 112.8
amino: CN(C)c1cccc2cc(N)[nH]c12, CN(C)c1[c]ccc2cc(N)[nH]c12 + [H], 112.8
ethynyl: C#Cc1cc2cccc(N(C)C)c2[nH]1, C#Cc1cc2cc[c]c(N(C)C)c2[nH]1 + [H], 112.8
carbamoyl: CN(C)c1cccc2cc(C(N)=O)[nH]c12, CN(C)c1[c]ccc2cc(C(N)=O)[nH]c12 + [H], 112.8
acetamido: CC(=O)Nc1cc2cccc(N(C)C)c2[nH]1, CC(=O)Nc1cc2cc[c]c(N(C)C)c2[nH]1 + [H], 112.8
methoxy: COc1cc2cccc(N(C)C)c2[nH]1, COc1cc2cc[c]c(N(C)C)c2[nH]1 + [H], 112.9
acetoxy: CC(=O)Oc1cc2cccc(N(C)C)c2[nH]1, CC(=O)Oc1cc2cc[c]c(N(C)C)c2[nH]1 + [H], 112.9
bromo: CN(C)c1cccc2cc(Br)[nH]c12, CN(C)c1[c]ccc2cc(Br)[nH]c12 + [H], 112.9
methylsulfonyl: CN(C)c1cccc2cc(S(C)(=O)=O)[nH]c12, CN(C)c1[c]ccc2cc(S(C)(=O)=O)[nH]c12 + [H], 112.9
trifluoromethyl: CN(C)c1cccc2cc(C(F)(F)F)[nH]c12, CN(C)c1[c]ccc2cc(C(F)(F)F)[nH]c12 + [H], 112.9
hydroxy: CN(C)c1cccc2cc(O)[nH]c12, CN(C)c1[c]ccc2cc(O)[nH]c12 + [H], 112.9
fluoro: CN(C)c1cccc2cc(F)[nH]c12, CN(C)c1[c]ccc2cc(F)[nH]c12 + [H], 112.9
nitro: CN(C)c1cccc2cc([N+](=O)[O-])[nH]c12, CN(C)c1[c]ccc2cc([N+](=O)[O-])[nH]c12 + [H], 112.9
cyano: CN(C)c1cccc2cc(C#N)[nH]c12, CN(C)c1[c]ccc2cc(C#N)[nH]c12 + [H], 113.0

dimethylamino: CN(C)c1cnc(S)nc1, CN(C)c1[c]nc(S)nc1 + [H], 104.4
carbamoyl: NC(=O)c1cnc(S)nc1, NC(=O)c1[c]nc(S)nc1 + [H], 104.4
tert-butyl: CC(C)(C)c1cnc(S)nc1, CC(C)(C)c1[c]nc(S)nc1 + [H], 105.2
methoxy: COc1cnc(S)nc1, COc1[c]nc(S)nc1 + [H], 105.5
acetamido: CC(=O)Nc1cnc(S)nc1, CC(=O)Nc1[c]nc(S)nc1 + [H], 105.5
cyclopropyl: Sc1ncc(C2CC2)cn1, Sc1n[c]c(C2CC2)cn1 + [H], 105.6
isopropyl: CC(C)c1cnc(S)nc1, CC(C)c1[c]nc(S)nc1 + [H], 105.7
vinyl: C=Cc1cnc(S)nc1, C=Cc1[c]nc(S)nc1 + [H], 105.8
hydroxy: Oc1cnc(S)nc1, Oc1[c]nc(S)nc1 + [H], 105.9
acetyl: CC(=O)c1cnc(S)nc1, CC(=O)c1[c]nc(S)nc1 + [H], 106.0
methylthio: CSc1cnc(S)nc1, CSc1[c]nc(S)nc1 + [H], 106.0
amino: Nc1cnc(S)nc1, Nc1[c]nc(S)nc1 + [H], 106.2
methyl: Cc1cnc(S)nc1, Cc1[c]nc(S)nc1 + [H], 106.3
ethyl: CCc1cnc(S)nc1, CCc1[c]nc(S)nc1 + [H], 106.3
benzyl: Sc1ncc(Cc2ccccc2)cn1, Sc1n[c]c(Cc2ccccc2)cn1 + [H], 106.4
aminomethyl: NCc1cnc(S)nc1, NCc1[c]nc(S)nc1 + [H], 106.5
phenyl: Sc1ncc(-c2ccccc2)cn1, Sc1n[c]c(-c2ccccc2)cn1 + [H], 106.5
hydroxymethyl: OCc1cnc(S)nc1, OCc1[c]nc(S)nc1 + [H], 106.5
H: Sc1ncccn1, Sc1n[c]ccn1 + [H], 106.9
formyl: O=Cc1cnc(S)nc1, O=Cc1[c]nc(S)nc1 + [H], 106.9
mercapto: Sc1cnc(S)nc1, Sc1[c]nc(S)nc1 + [H], 107.0
acetoxy: CC(=O)Oc1cnc(S)nc1, CC(=O)Oc1[c]nc(S)nc1 + [H], 107.6
trifluoromethyl: FC(F)(F)c1cnc(S)nc1, FC(F)(F)c1[c]nc(S)nc1 + [H], 107.7
fluoro: Fc1cnc(S)nc1, Fc1[c]nc(S)nc1 + [H], 107.8
ethynyl: C#Cc1cnc(S)nc1, C#Cc1[c]nc(S)nc1 + [H], 107.9
methoxycarbonyl: COC(=O)c1cnc(S)nc1, COC(=O)c1[c]nc(S)nc1 + [H], 108.0
carboxy: O=C(O)c1cnc(S)nc1, O=C(O)c1[c]nc(S)nc1 + [H], 108.1
bromo: Sc1ncc(Br)cn1, Sc1n[c]c(Br)cn1 + [H], 108.1
methylsulfonyl: CS(=O)(=O)c1cnc(S)nc1, CS(=O)(=O)c1[c]nc(S)nc1 + [H], 108.1
chloro: Sc1ncc(Cl)cn1, Sc1n[c]c(Cl)cn1 + [H], 108.2
cyano: N#Cc1cnc(S)nc1, N#Cc1[c]nc(S)nc1 + [H], 108.3
nitro: O=[N+]([O-])c1cnc(S)nc1, O=[N+]([O-])c1[c]nc(S)nc1 + [H], 109.3

**Hydrolysis of the C(=O)-N bond with O**

substituent: molecule, product, reaction enthalpy (kcal/mol)
methylsulfonyl: CS(=O)(=O)c1cccc(NC(=O)CO)c1, CS(=O)(=O)c1cccc(N)c1 + O=C(O)CO, 2.0
cyano: N#Cc1cccc(NC(=O)CO)c1, N#Cc1cccc(N)c1 + O=C(O)CO, 2.1
nitro: O=C(CO)Nc1cccc([N+](=O)[O-])c1, Nc1cccc([N+](=O)[O-])c1 + O=C(O)CO, 2.2
chloro: O=C(CO)Nc1cccc(Cl)c1, Nc1cccc(Cl)c1 + O=C(O)CO, 2.3
bromo: O=C(CO)Nc1cccc(Br)c1, Nc1cccc(Br)c1 + O=C(O)CO, 2.3
trifluoromethyl: O=C(CO)Nc1cccc(C(F)(F)F)c1, Nc1cccc(C(F)(F)F)c1 + O=C(O)CO, 2.3
carboxy: O=C(CO)Nc1cccc(C(=O)O)c1, Nc1cccc(C(=O)O)c1 + O=C(O)CO, 2.4
fluoro: O=C(CO)Nc1cccc(F)c1, Nc1cccc(F)c1 + O=C(O)CO, 2.4
acetoxy: CC(=O)Oc1cccc(NC(=O)CO)c1, CC(=O)Oc1cccc(N)c1 + O=C(O)CO, 2.5
formyl: O=Cc1cccc(NC(=O)CO)c1, Nc1cccc(C=O)c1 + O=C(O)CO, 2.5
ethynyl: C#Cc1cccc(NC(=O)CO)c1, C#Cc1cccc(N)c1 + O=C(O)CO, 2.5
acetyl: CC(=O)c1cccc(NC(=O)CO)c1, CC(=O)c1cccc(N)c1 + O=C(O)CO, 2.7
methoxycarbonyl: COC(=O)c1cccc(NC(=O)CO)c1, COC(=O)c1cccc(N)c1 + O=C(O)CO, 2.7
H: O=C(CO)Nc1ccccc1, Nc1ccccc1 + O=C(O)CO, 2.8
phenyl: O=C(CO)Nc1cccc(-c2ccccc2)c1, Nc1cccc(-c2ccccc2)c1 + O=C(O)CO, 2.8
hydroxymethyl: O=C(CO)Nc1cccc(CO)c1, Nc1cccc(CO)c1 + O=C(O)CO, 2.8
mercapto: O=C(CO)Nc1cccc(S)c1, Nc1cccc(S)c1 + O=C(O)CO, 2.8
vinyl: C=Cc1cccc(NC(=O)CO)c1, C=Cc1cccc(N)c1 + O=C(O)CO, 3.0
methyl: Cc1cccc(NC(=O)CO)c1, Cc1cccc(N)c1 + O=C(O)CO, 3.0
benzyl: O=C(CO)Nc1cccc(Cc2ccccc2)c1, Nc1cccc(Cc2ccccc2)c1 + O=C(O)CO, 3.0
ethyl: CCc1cccc(NC(=O)CO)c1, CCc1cccc(N)c1 + O=C(O)CO, 3.1
hydroxy: O=C(CO)Nc1cccc(O)c1, Nc1cccc(O)c1 + O=C(O)CO, 3.2
aminomethyl: NCc1cccc(NC(=O)CO)c1, NCc1cccc(N)c1 + O=C(O)CO, 3.3
isopropyl: CC(C)c1cccc(NC(=O)CO)c1, CC(C)c1cccc(N)c1 + O=C(O)CO, 3.3
methoxy: COc1cccc(NC(=O)CO)c1, COc1cccc(N)c1 + O=C(O)CO, 3.4
tert-butyl: CC(C)(C)c1cccc(NC(=O)CO)c1, CC(C)(C)c1cccc(N)c1 + O=C(O)CO, 3.4
cyclopropyl: O=C(CO)Nc1cccc(C2CC2)c1, Nc1cccc(C2CC2)c1 + O=C(O)CO, 3.4
amino: Nc1cccc(NC(=O)CO)c1, Nc1cccc(N)c1 + O=C(O)CO, 3.5
dimethylamino: CN(C)c1cccc(NC(=O)CO)c1, CN(C)c1cccc(N)c1 + O=C(O)CO, 3.9
methylthio: CSc1cccc(NC(=O)CO)c1, CSc1cccc(N)c1 + O=C(O)CO, 4.3